Electron affinities of radicals (calculated, gas phase, 298.15 K, machine-learned potential, ±0.6 kcal/mol)

radical: anion, electron affinity (kcal/mol)
C=NOC(=O)[CH]C(C)(C)C: C=NOC(=O)[CH-]C(C)(C)C, 44.6
C=Cc1cccc(C(=O)O[CH]C(=O)O)c1: C=Cc1cccc(C(=O)O[CH-]C(=O)O)c1, 47.4
N#CCC=CC(=O)[CH]S: N#CCC=CC(=O)[CH-]S, 50.0
COc1ccc(C(CCCl)=N[O])cc1: COc1ccc(C(CCCl)=N[O-])cc1, 50.0
C#C[N]Cc1cc(O)ccc1C(OC(F)F)OC(F)(F)F: C#C[N-]Cc1cc(O)ccc1C(OC(F)F)OC(F)(F)F, 56.7
[C]#CNCc1cc(O)ccc1C(OC(F)F)OC(F)(F)F: [C-]#CNCc1cc(O)ccc1C(OC(F)F)OC(F)(F)F, 62.4
N#CCC=CC(=O)C[S]: N#CCC=CC(=O)C[S-], 65.5
N#C[CH]C=CC(=O)CS: N#C[CH-]C=CC(=O)CS, 68.2
C#CNCc1cc([O])ccc1C(OC(F)F)OC(F)(F)F: C#CNCc1cc([O-])ccc1C(OC(F)F)OC(F)(F)F, 72.3
C=Cc1cccc(C(=O)OCC([O])=O)c1: C=Cc1cccc(C(=O)OCC(=O)[O-])c1, 89.8